# Tautomeric equilibria, computed (isolated molecules, 298.15 K, from a machine-learned potential, ±0.02 eV)

tautomer A: tautomer B, ΔH (A to B) (eV), ΔG (A to B) (eV), B at equilibrium (%)
- CC(N=O)c1ccc([N+](=O)[O-])cc1: CC(=NO)c1ccc([N+](=O)[O-])cc1, -0.832, -0.827, >99